## Torsional profiles, computed (gas phase, the rest relaxed at each angle, atoms numbered as in the SMILES, hydrogens last, ±0.1 kcal/mol)

### CC(=O)ON1CC1

| C2-O4-N5-C6 angle (degrees) | relative energy (kcal/mol) |
| --- | --- |
| 0 | 7.9 |
| 15 | 7.0 |
| 30 | 6.3 |
| 45 | 3.9 |
| 60 | 1.5 |
| 75 | 0.2 |
| 90 | 0.0 |
| 105 | 0.5 |
| 120 | 1.0 |
| 135 | 0.4 |
| 150 | 0.0 |
| 165 | 0.3 |
| 180 | 0.9 |
| 195 | 0.3 |
| 210 | 0.0 |
| 225 | 0.4 |
| 240 | 1.0 |
| 255 | 0.5 |
| 270 | 0.0 |
| 285 | 0.2 |
| 300 | 1.5 |
| 315 | 3.9 |
| 330 | 6.3 |
| 345 | 7.0 |

### C[P@@H]C(F)(F)F

| C1-P2-C3-F4 angle (degrees) | relative energy (kcal/mol) |
| --- | --- |
| 0 | 2.4 |
| 15 | 1.5 |
| 30 | 0.6 |
| 45 | 0.0 |
| 60 | 0.2 |
| 75 | 1.0 |
| 90 | 2.0 |
| 105 | 2.7 |
| 120 | 2.5 |
| 135 | 1.6 |
| 150 | 0.6 |
| 165 | 0.0 |
| 180 | 0.1 |
| 195 | 0.9 |
| 210 | 2.0 |
| 225 | 2.7 |
| 240 | 2.4 |
| 255 | 1.5 |
| 270 | 0.5 |
| 285 | 0.0 |
| 300 | 0.2 |
| 315 | 1.0 |
| 330 | 2.1 |
| 345 | 2.7 |